Bond strengths, calculated (gas phase, 298.15 K, ±0.02 eV):

CC(=O)Oc1cnc(N(C)C)nc1:

| bond | radicals formed | bond dissociation enthalpy (eV) |
| --- | --- | --- |
| C-H | CC(=O)Oc1[c]nc(N(C)C)nc1 + [H] | 4.614 |
| C-N | CC(=O)Oc1cn[c]nc1 + C[N]C | 4.468 |
| C-O | CC([O])=O + CN(C)c1nc[c]cn1 | 4.349 |
| C-H | [CH2]C(=O)Oc1cnc(N(C)C)nc1 + [H] | 4.271 |
| C-C | [CH3] + CN(C)c1ncc(O[C]=O)cn1 | 4.093 |
| C-H | [CH2]N(C)c1ncc(OC(C)=O)cn1 + [H] | 3.952 |
| C-N | C[N]c1ncc(OC(C)=O)cn1 + [CH3] | 3.549 |
| C-O | C[C]=O + CN(C)c1ncc([O])cn1 | 3.030 |

CC(=O)Oc1cnc(O)nc1:

| bond | radicals formed | bond dissociation enthalpy (eV) |
| --- | --- | --- |
| C-O | CC(=O)Oc1cn[c]nc1 + [OH] | 5.110 |
| C-H | CC(=O)Oc1[c]nc(O)nc1 + [H] | 4.669 |
| O-H | CC(=O)Oc1cnc([O])nc1 + [H] | 4.361 |
| C-O | CC([O])=O + Oc1nc[c]cn1 | 4.347 |
| C-H | [CH2]C(=O)Oc1cnc(O)nc1 + [H] | 4.268 |
| C-C | [CH3] + O=[C]Oc1cnc(O)nc1 | 4.132 |
| C-O | C[C]=O + [O]c1cnc(O)nc1 | 3.263 |

CC(=O)Oc1cnc(OC(C)=O)nc1:

| bond | radicals formed | bond dissociation enthalpy (eV) |
| --- | --- | --- |
| C-H | CC(=O)Oc1[c]nc(OC(C)=O)nc1 + [H] | 4.696 |
| C-O | CC(=O)Oc1cn[c]nc1 + CC([O])=O | 4.394 |
| C-O | CC([O])=O + CC(=O)Oc1nc[c]cn1 | 4.350 |
| C-H | [CH2]C(=O)Oc1ncc(OC(C)=O)cn1 + [H] | 4.285 |
| C-H | [CH2]C(=O)Oc1cnc(OC(C)=O)nc1 + [H] | 4.275 |
| C-C | [CH3] + CC(=O)Oc1ncc(O[C]=O)cn1 | 4.155 |
| C-C | CC(=O)Oc1cnc(O[C]=O)nc1 + [CH3] | 4.056 |
| C-O | CC(=O)Oc1cnc([O])nc1 + C[C]=O | 3.647 |
| C-O | C[C]=O + CC(=O)Oc1ncc([O])cn1 | 3.375 |

CC(=O)Oc1cnc(S(C)(=O)=O)nc1:

| bond | radicals formed | bond dissociation enthalpy (eV) |
| --- | --- | --- |
| C-H | CC(=O)Oc1[c]nc(S(C)(=O)=O)nc1 + [H] | 4.706 |
| C-H | [CH2]S(=O)(=O)c1ncc(OC(C)=O)cn1 + [H] | 4.553 |
| C-O | CC([O])=O + CS(=O)(=O)c1nc[c]cn1 | 4.347 |
| C-H | [CH2]C(=O)Oc1cnc(S(C)(=O)=O)nc1 + [H] | 4.275 |
| C-C | [CH3] + CS(=O)(=O)c1ncc(O[C]=O)cn1 | 4.154 |
| C-O | C[C]=O + CS(=O)(=O)c1ncc([O])cn1 | 3.442 |
| C-S | CC(=O)Oc1cn[c]nc1 + C[S](=O)=O | 3.223 |
| C-S | CC(=O)Oc1cnc([S](=O)=O)nc1 + [CH3] | 3.216 |

CC(=O)Oc1ncc(Br)cn1:

| bond | radicals formed | bond dissociation enthalpy (eV) |
| --- | --- | --- |
| C-H | CC(=O)Oc1n[c]c(Br)cn1 + [H] | 4.719 |
| C-O | CC([O])=O + Brc1cn[c]nc1 | 4.389 |
| C-H | [CH2]C(=O)Oc1ncc(Br)cn1 + [H] | 4.284 |
| C-C | [CH3] + O=[C]Oc1ncc(Br)cn1 | 4.063 |
| C-O | C[C]=O + [O]c1ncc(Br)cn1 | 3.669 |
| C-Br | CC(=O)Oc1nc[c]cn1 + [Br] | 3.580 |

CC(=O)Oc1ncc(C#N)cn1:

| bond | radicals formed | bond dissociation enthalpy (eV) |
| --- | --- | --- |
| C-C | CC(=O)Oc1nc[c]cn1 + [C]#N | 5.778 |
| C-H | CC(=O)Oc1n[c]c(C#N)cn1 + [H] | 4.726 |
| C-O | CC([O])=O + N#Cc1cn[c]nc1 | 4.407 |
| C-H | [CH2]C(=O)Oc1ncc(C#N)cn1 + [H] | 4.285 |
| C-C | [CH3] + N#Cc1cnc(O[C]=O)nc1 | 4.075 |
| C-O | C[C]=O + N#Cc1cnc([O])nc1 | 3.778 |

CC(=O)Oc1ncc(C(C)(C)C)cn1:

| bond | radicals formed | bond dissociation enthalpy (eV) |
| --- | --- | --- |
| C-H | CC(=O)Oc1n[c]c(C(C)(C)C)cn1 + [H] | 4.594 |
| C-H | [CH2]C(C)(C)c1cnc(OC(C)=O)nc1 + [H] | 4.443 |
| C-C | CC(=O)Oc1nc[c]cn1 + C[C](C)C | 4.420 |
| C-O | CC([O])=O + CC(C)(C)c1cn[c]nc1 | 4.392 |
| C-H | [CH2]C(=O)Oc1ncc(C(C)(C)C)cn1 + [H] | 4.283 |
| C-C | [CH3] + CC(C)(C)c1cnc(O[C]=O)nc1 | 4.036 |
| C-O | C[C]=O + CC(C)(C)c1cnc([O])nc1 | 3.680 |
| C-C | C[C](C)c1cnc(OC(C)=O)nc1 + [CH3] | 3.326 |

CC(=O)Oc1ncc(C(C)C)cn1:

| bond | radicals formed | bond dissociation enthalpy (eV) |
| --- | --- | --- |
| C-H | CC(=O)Oc1n[c]c(C(C)C)cn1 + [H] | 4.616 |
| C-C | CC(=O)Oc1nc[c]cn1 + C[CH]C | 4.512 |
| C-H | [CH2]C(C)c1cnc(OC(C)=O)nc1 + [H] | 4.412 |
| C-O | CC([O])=O + CC(C)c1cn[c]nc1 | 4.388 |
| C-H | [CH2]C(=O)Oc1ncc(C(C)C)cn1 + [H] | 4.283 |
| C-C | [CH3] + CC(C)c1cnc(O[C]=O)nc1 | 4.038 |
| C-H | C[C](C)c1cnc(OC(C)=O)nc1 + [H] | 3.788 |
| C-O | C[C]=O + CC(C)c1cnc([O])nc1 | 3.677 |
| C-C | C[CH]c1cnc(OC(C)=O)nc1 + [CH3] | 3.359 |